Computed bond dissociation enthalpies (isolated molecules, 298.15 K, some bonds left out, machine-learned potential, ±0.5 kcal/mol):

**CC(CC(=O)O)C1CC1**

bond,radicals formed,bond dissociation enthalpy (kcal/mol)
C-C,[CH3] (methyl radical) + O=C(O)C[CH]C1CC1,88.0
C-C,C[CH]C1CC1 + [CH2]C(=O)O,83.6
C-C,[CH2]C(C)C1CC1 + O=[C]O,93.6
C-O,CC(C[C]=O)C1CC1 + [OH] (hydroxyl radical),109.3
C-C,C[CH]CC(=O)O + [CH]1CC1,97.9
C-H,[CH2]C(CC(=O)O)C1CC1 + [H] (hydrogen atom),102.2
C-H,C[C](CC(=O)O)C1CC1 + [H] (hydrogen atom),96.5
C-H,CC([CH]C(=O)O)C1CC1 + [H] (hydrogen atom),94.7
O-H,CC(CC([O])=O)C1CC1 + [H] (hydrogen atom),109.2
C-H,CC(CC(=O)O)[C]1CC1 + [H] (hydrogen atom),106.6
C-H,CC(CC(=O)O)C1[CH]C1 + [H] (hydrogen atom),109.0

**CC(C)(C)CC=S**

bond,radicals formed,bond dissociation enthalpy (kcal/mol)
C-C,[CH3] (methyl radical) + C[C](C)CC=S,86.2
C-C,C[C](C)C (tert-butyl radical) + [CH2]C=S,67.1
C-C,[CH2]C(C)(C)C + [CH]=S,85.3
C-H,[CH2]C(C)(C)CC=S + [H] (hydrogen atom),101.9
C-H,CC(C)(C)[CH]C=S + [H] (hydrogen atom),78.7
C-H,CC(C)(C)C[C]=S + [H] (hydrogen atom),90.5

**C=CC=CC1CO1**

bond,radicals formed,bond dissociation enthalpy (kcal/mol)
C-C,[CH]=C (vinyl radical) + [CH]=CC1CO1,117.4
C-C,[CH]=CC=C + [CH]1CO1,109.0
C-H,[CH]=CC=CC1CO1 + [H] (hydrogen atom),112.6
C-H,C=[C]C=CC1CO1 + [H] (hydrogen atom),101.0
C-H,C=C[C]=CC1CO1 + [H] (hydrogen atom),102.8
C-H,C=CC=[C]C1CO1 + [H] (hydrogen atom),110.7
C-H,C=CC=C[C]1CO1 + [H] (hydrogen atom),88.1
C-H,C=CC=CC1[CH]O1 + [H] (hydrogen atom),103.6

**O=[N+]([O-])CN=CCCl**

bond,radicals formed,bond dissociation enthalpy (kcal/mol)
C-N,[CH2][N+](=O)[O-] + [N]=CCCl,74.2
C-C,[CH]=NC[N+](=O)[O-] + [CH2]Cl,88.8
C-Cl,[CH2]C=NC[N+](=O)[O-] + [Cl] (chlorine atom),71.7
C-H,O=[N+]([O-])[CH]N=CCCl + [H] (hydrogen atom),86.5
C-H,O=[N+]([O-])CN=[C]CCl + [H] (hydrogen atom),100.3
C-H,O=[N+]([O-])CN=C[CH]Cl + [H] (hydrogen atom),86.9
C-N,O=[N+][O-] + [CH2]N=CCCl,46.3

**c1csc(C2CC2)n1**

bond,radicals formed,bond dissociation enthalpy (kcal/mol)
C-C,[c]1nccs1 + [CH]1CC1,114.7
C-H,[c]1csc(C2CC2)n1 + [H] (hydrogen atom),114.1
C-H,[c]1cnc(C2CC2)s1 + [H] (hydrogen atom),118.6
C-H,c1csc([C]2CC2)n1 + [H] (hydrogen atom),98.7
C-H,[CH]1CC1c1nccs1 + [H] (hydrogen atom),108.9

**O=CNc1cccnc1**

bond,radicals formed,bond dissociation enthalpy (kcal/mol)
C-N,[CH]=O (formyl radical) + [NH]c1cccnc1,84.5
C-N,[NH]C=O + [c]1cccnc1,111.5
C-H,O=[C]Nc1cccnc1 + [H] (hydrogen atom),94.3
C-H,O=CNc1[c]ccnc1 + [H] (hydrogen atom),113.3
C-H,O=CNc1c[c]cnc1 + [H] (hydrogen atom),113.1
C-H,O=CNc1cc[c]nc1 + [H] (hydrogen atom),108.6
C-H,O=CNc1[c]nccc1 + [H] (hydrogen atom),105.9